## Bond dissociation enthalpies, computed (gas phase, 298.15 K, machine-learned potential, ±1.8 kJ/mol)

### C[N+](C)([O-])CCF

bond: radicals formed, bond dissociation enthalpy (kJ/mol)
- C-C: [CH2][N+](C)(C)[O-] + [CH2]F, 389.0
- C-F: [CH2]C[N+](C)(C)[O-] + fluorine atom ([F]), 471.9
- C-H: [CH2][N+](C)([O-])CCF + hydrogen atom ([H]), 432.3
- C-H: C[N+](C)([O-])[CH]CF + hydrogen atom ([H]), 419.6
- C-H: C[N+](C)([O-])C[CH]F + hydrogen atom ([H]), 418.3

### C[N+](C)([O-])CCN

- C-C: [CH2][N+](C)(C)[O-] + [CH2]N, 355.3
- C-N: [CH2]C[N+](C)(C)[O-] + amino radical ([NH2]), 364.1
- C-H: [CH2][N+](C)([O-])CCN + hydrogen atom ([H]), 429.9
- C-H: C[N+](C)([O-])[CH]CN + hydrogen atom ([H]), 419.7
- C-H: C[N+](C)([O-])C[CH]N + hydrogen atom ([H]), 362.1
- N-H: C[N+](C)([O-])CC[NH] + hydrogen atom ([H]), 418.5

### C[N+](C)([O-])CCS

- C-C: [CH2][N+](C)(C)[O-] + [CH2]S, 353.7
- C-S: [CH2]C[N+](C)(C)[O-] + sulfanyl radical ([SH]), 312.3
- C-H: [CH2][N+](C)([O-])CCS + hydrogen atom ([H]), 428.1
- C-H: C[N+](C)([O-])[CH]CS + hydrogen atom ([H]), 411.5
- C-H: C[N+](C)([O-])C[CH]S + hydrogen atom ([H]), 367.2
- S-H: C[N+](C)([O-])CC[S] + hydrogen atom ([H]), 354.2